**Bond dissociation enthalpies of CCC1CC(C2CC2)CO1 (computed, gas phase, 298.15 K, machine-learned potential, ±2 kJ/mol)**

bond,radicals formed,bond dissociation enthalpy (kJ/mol)
C-C,ethyl radical ([CH2]C) + [CH]1CC(C2CC2)CO1,356
C-C,methyl radical ([CH3]) + [CH2]C1CC(C2CC2)CO1,379
C-H,CC[C]1CC(C2CC2)CO1 + hydrogen atom ([H]),389
C-H,CCC1CC(C2CC2)[CH]O1 + hydrogen atom ([H]),390
C-H,CCC1C[C](C2CC2)CO1 + hydrogen atom ([H]),396
C-C,CCC1C[CH]CO1 + [CH]1CC1,404
C-H,CCC1[CH]C(C2CC2)CO1 + hydrogen atom ([H]),411
C-H,C[CH]C1CC(C2CC2)CO1 + hydrogen atom ([H]),418
C-H,[CH2]CC1CC(C2CC2)CO1 + hydrogen atom ([H]),425
C-H,CCC1CC([C]2CC2)CO1 + hydrogen atom ([H]),445
C-H,CCC1CC(C2[CH]C2)CO1 + hydrogen atom ([H]),455